# Geometry (calculated, isolated molecules, Å, at the energy minimum)

25
C12H8F3NO
C 0.473 -2.457 -1.518
H 0.206 1.105 0.586
H -0.463 -2.998 -1.475
C -0.668 0.470 0.494
H 3.810 -0.534 -1.680
C -3.034 3.624 3.122
F -2.173 3.532 4.136
F -4.233 3.871 3.602
C -1.874 0.930 1.142
F -2.646 4.660 2.377
C 2.873 -1.069 -1.629
C -1.915 2.078 1.819
C 3.874 -2.871 -2.957
H 1.903 0.437 -0.485
C 0.571 -1.212 -0.888
H -1.497 -1.292 -0.260
C 2.756 -2.314 -2.254
O -3.098 2.482 2.408
C 1.793 -0.529 -0.956
H 1.460 -3.972 -2.679
N 4.778 -3.319 -3.527
H -2.771 0.328 1.072
H -1.071 2.742 1.941
C -0.602 -0.682 -0.196
C 1.549 -3.010 -2.195

Structure: N#Cc1ccc(/C=C/C=C/OC(F)(F)F)cc1